Enthalpies of isomers, computed (isolated molecules, 298.15 K)

C10H12O2Si (±0.01 eV)

| isomer | ΔH relative to the lowest isomer listed (eV) |
| --- | --- |
| O=C1OC[C@@H](c2ccccc2)[C@@H]1[SiH3] | 0.000 |
| O=C1OC[C@@H](c2ccccc2)[C@H]1[SiH3] | 0.013 |

C15H15NO2 (±0.03 eV)

| isomer | ΔH relative to the lowest isomer listed (eV) |
| --- | --- |
| C=C[C@H](C[C@H](C=C)C(=O)O)c1ccc(C#N)cc1 | 0.000 |
| C=CCCC(=O)O[C@@H](C=C)c1ccc(C#N)cc1 | 0.330 |
| COc1ccc([C@@H]2O[C@H]2c2ccc(N)cc2)cc1 | 0.531 |
| COc1ccc([C@@H]2N[C@H]2Oc2ccccc2)cc1 | 1.011 |
| C#C[C@@H](C=C)C[C@H](C=C)c1ccc([N+](=O)[O-])cc1 | 4.751 |